# Reaction enthalpies from bond strengths (calculated, gas phase, 298.15 K, bond dissociation enthalpies in kcal/mol, machine-learned potential, ±0.5 kcal/mol)

CCC(Cl)S(C)(=O)=O + hydrogen sulfide (S) -> CS(=O)(=O)C(S)Cl + ethane (CC)
Broken: C-C in CCC(Cl)S(C)(=O)=O 89.6, S-H in hydrogen sulfide (S) 90.9
Formed: C-S in CS(=O)(=O)C(S)Cl 70.7, C-H in ethane (CC) 101.0
ΔH = 180.5 - 171.7 = 8.8 kcal/mol

CCC(Cl)c1ccc([N+](=O)[O-])cc1 + methane (C) -> CCC(Cl)c1ccc(C)cc1 + O=[NH+][O-]
Broken: C-N in CCC(Cl)c1ccc([N+](=O)[O-])cc1 73.6, C-H in methane (C) 104.7
Formed: C-C in CCC(Cl)c1ccc(C)cc1 103.6, N-H in O=[NH+][O-] 70.4
ΔH = 178.3 - 174.0 = 4.3 kcal/mol

CCC(O)Cl + methane (C) -> propane (CCC) + OCCl
Broken: C-C in CCC(O)Cl 88.1, C-H in methane (C) 104.7
Formed: C-C in propane (CCC) 89.0, C-H in OCCl 95.5
ΔH = 192.8 - 184.5 = 8.3 kcal/mol